Calculated tautomeric equilibria (gas phase, 298.15 K, ±0.7 kcal/mol)

tautomer A                   tautomer B                   ΔH (A to B) (kcal/mol)  ΔG (A to B) (kcal/mol)  B at equilibrium (%)
CN(CC(C)(C)C)C(=O)Cc1ccccc1  CN(CC(C)(C)C)C(O)=Cc1ccccc1  20.5                    20.7                    <1